Bond dissociation enthalpy by substituent (calculated, isolated molecules, 298.15 K, from a machine-learned potential, ±0.02 eV)

substituent: molecule | product | bond dissociation enthalpy (eV)
2-thienyl: CC(=O)CCC(=N)OCc1cccs1 | CC(=O)CCC(=N)O[CH]c1cccs1 + [H] | 3.667
trifluoromethoxy: CC(=O)CCC(=N)OCOC(F)(F)F | CC(=O)CCC(=N)O[CH]OC(F)(F)F + [H] | 4.423
methoxymethyl: COCCOC(=N)CCC(C)=O | COC[CH]OC(=N)CCC(C)=O + [H] | 4.347
mercapto: CC(=O)CCC(=N)OCS | CC(=O)CCC(=N)O[CH]S + [H] | 4.236
H: COC(=N)CCC(C)=O | [CH2]OC(=N)CCC(C)=O + [H] | 4.291
phenoxy: CC(=O)CCC(=N)OCOc1ccccc1 | CC(=O)CCC(=N)O[CH]Oc1ccccc1 + [H] | 4.347

chloro: CN(C)NC(Cl)C(=O)O | CN(C)[NH] + O=C(O)[CH]Cl | 2.682
dihydroxyboryl: CN(C)NC(B(O)O)C(=O)O | CN(C)[NH] + O=C(O)[CH]B(O)O | 2.656
tert-butyl: CN(C)NC(C(=O)O)C(C)(C)C | CN(C)[NH] + CC(C)(C)[CH]C(=O)O | 2.551
difluoromethyl: CN(C)NC(C(=O)O)C(F)F | CN(C)[NH] + O=C(O)[CH]C(F)F | 2.708
methylthio: CSC(NN(C)C)C(=O)O | CS[CH]C(=O)O + CN(C)[NH] | 2.215
H: CN(C)NCC(=O)O | CN(C)[NH] + [CH2]C(=O)O | 2.657